**Calculated heats of reaction (isolated molecules, 298.15 K, ±0.7 kcal/mol)**

| reaction | type | reaction enthalpy (kcal/mol) | Gibbs energy of reaction (kcal/mol) |
| --- | --- | --- | --- |
| COc1cnc(NC(C)=O)cn1 + O ⇌ CC(=O)O + COc1cnc(N)cn1 | hydrolysis of the C(=O)-N bond | 2.3 | 1.0 |